**Proton affinities (computed, gas phase, 298.15 K, from a machine-learned potential, ±2 kJ/mol)**

O=C1CCN1:

ion formed	atom	proton affinity (kJ/mol)
[OH+]=C1CCN1	O	859.7

O=C1NC(B(O)O)C1C1CC1:

ion formed	atom	proton affinity (kJ/mol)
OB(O)C1NC(=[OH+])C1C1CC1	O	888.3
O=C1NC(B(O)[OH2+])C1C1CC1	O	760.0

O=C1NC(Br)C1CO:

ion formed	atom	proton affinity (kJ/mol)
OCC1C(=[OH+])NC1Br	O	850.2

O=C1NC(C(F)F)C1[N+](=O)[O-]:

ion formed	atom	proton affinity (kJ/mol)
O=[N+]([O-])C1C(=[OH+])NC1C(F)F	O	795.4

O=C1NC(C2CC2)C1C(F)(F)F:

ion formed	atom	proton affinity (kJ/mol)
[OH+]=C1NC(C2CC2)C1C(F)(F)F	O	846.1

O=C1NC(C2CCC2)C1c1ccc(Cl)cc1:

ion formed	atom	proton affinity (kJ/mol)
[OH+]=C1NC(C2CCC2)C1c1ccc(Cl)cc1	O	884.2

O=C1NC(C2CO2)C1F:

ion formed	atom	proton affinity (kJ/mol)
[OH+]=C1NC(C2CO2)C1F	O	837.5
O=C1NC(C2C[OH+]2)C1F	O	764.4

O=C1NC(CCl)C1C(F)F:

ion formed	atom	proton affinity (kJ/mol)
[OH+]=C1NC(CCl)C1C(F)F	O	833.5

O=C1NC(CCl)C1S:

ion formed	atom	proton affinity (kJ/mol)
[OH+]=C1NC(CCl)C1S	O	849.2
O=C1NC(CCl)C1[SH2+]	S	773.5

O=C1NC(CO)C1F:

ion formed	atom	proton affinity (kJ/mol)
OCC1NC(=[OH+])C1F	O	850.7
O=C1NC(C[OH2+])C1F	O	776.1

O=C1NC(F)C1C(F)(F)F:

ion formed	atom	proton affinity (kJ/mol)
[OH+]=C1NC(F)C1C(F)(F)F	O	788.8

O=C1NC(F)C1C1CCC1:

ion formed	atom	proton affinity (kJ/mol)
[OH+]=C1NC(F)C1C1CCC1	O	841.4